Computed electron affinities of radicals (isolated molecules, 298.15 K, ±0.4 kcal/mol)

| radical | anion | electron affinity (kcal/mol) |
| --- | --- | --- |
| [NH]CC1C=CCC1 | [NH-]CC1C=CCC1 | 18.6 |